Bond strengths (computed, isolated molecules, 298.15 K, ±2 kJ/mol)

**Fc1cc(Br)on1**

| bond | radicals formed | bond dissociation enthalpy (kJ/mol) |
| --- | --- | --- |
| C-Br | Fc1c[c]on1 + bromine atom, [Br] | 353 |
| C-H | Fc1[c]c(Br)on1 + hydrogen atom, [H] | 518 |
| C-F | fluorine atom, [F] + Brc1c[c]no1 | 531 |

**Fc1cc(C(F)(F)F)no1**

| bond | radicals formed | bond dissociation enthalpy (kJ/mol) |
| --- | --- | --- |
| C-C | Fc1c[c]no1 + F[C](F)F | 455 |
| C-H | Fc1[c]c(C(F)(F)F)no1 + hydrogen atom, [H] | 521 |
| C-F | F[C](F)c1cc(F)on1 + fluorine atom, [F] | 524 |
| C-F | fluorine atom, [F] + FC(F)(F)c1c[c]on1 | 541 |